# Proton affinities (calculated, isolated molecules, 298.15 K, machine-learned potential, ±0.6 kcal/mol)

## C=CC(C)OCC=CC(F)F

{"ion_formed": "C=CC(C)[OH+]CC=CC(F)F", "atom": "O", "proton_affinity_kcal_per_mol": 198.7}

## C=CC(CC#N)OCC=CC(F)(F)F

{"ion_formed": "C=CC(CC#[NH+])OCC=CC(F)(F)F", "atom": "N", "proton_affinity_kcal_per_mol": 193.3}
{"ion_formed": "C=CC(CC#N)[OH+]CC=CC(F)(F)F", "atom": "O", "proton_affinity_kcal_per_mol": 188.7}

## C=CC(CC#N)OCC=CNC(C)=O

{"ion_formed": "C=CC(CC#N)OCC=CNC(C)=[OH+]", "atom": "O", "proton_affinity_kcal_per_mol": 223.0}
{"ion_formed": "C=CC(CC#[NH+])OCC=CNC(C)=O", "atom": "N", "proton_affinity_kcal_per_mol": 193.5}

## C=CC(CC(=O)O)OCC=CBr

{"ion_formed": "C=CC(CC(=O)O)[OH+]CC=CBr", "atom": "O", "proton_affinity_kcal_per_mol": 208.9}
{"ion_formed": "C=CC(CC(O)=[OH+])OCC=CBr", "atom": "O", "proton_affinity_kcal_per_mol": 207.0}

## C=CC(CC(=O)O)OCC=CCC(=O)O

{"ion_formed": "C=CC(CC(O)=[OH+])OCC=CCC(=O)O", "atom": "O", "proton_affinity_kcal_per_mol": 215.6}
{"ion_formed": "C=CC(CC(=O)O)OCC=CCC(O)=[OH+]", "atom": "O", "proton_affinity_kcal_per_mol": 213.2}
{"ion_formed": "C=CC(CC(=O)O)[OH+]CC=CCC(=O)O", "atom": "O", "proton_affinity_kcal_per_mol": 213.1}
{"ion_formed": "C=CC(CC(=O)O)OCC=CCC(=O)[OH2+]", "atom": "O", "proton_affinity_kcal_per_mol": 202.8}

## C=CC(CC(=O)O)OCC=CCOC

{"ion_formed": "C=CC(CC(=O)O)OCC=CC[OH+]C", "atom": "O", "proton_affinity_kcal_per_mol": 219.1}
{"ion_formed": "C=CC(CC(=O)O)[OH+]CC=CCOC", "atom": "O", "proton_affinity_kcal_per_mol": 217.2}
{"ion_formed": "C=CC(CC(O)=[OH+])OCC=CCOC", "atom": "O", "proton_affinity_kcal_per_mol": 210.7}

## C=CC(CC(=O)O)OCC=CSC

{"ion_formed": "C=CC(CC(=O)O)[OH+]CC=CSC", "atom": "O", "proton_affinity_kcal_per_mol": 215.0}
{"ion_formed": "C=CC(CC(=O)O)OCC=C[SH+]C", "atom": "S", "proton_affinity_kcal_per_mol": 206.8}

## C=CC(CC(=O)O)OCC=C[N+](=O)[O-]

{"ion_formed": "C=CC(CC(O)=[OH+])OCC=C[N+](=O)[O-]", "atom": "O", "proton_affinity_kcal_per_mol": 205.6}
{"ion_formed": "C=CC(CC(=O)O)[OH+]CC=C[N+](=O)[O-]", "atom": "O", "proton_affinity_kcal_per_mol": 201.5}

## C=CC(CC(C)=O)OCC=CBr

{"ion_formed": "C=CC(CC(C)=O)[OH+]CC=CBr", "atom": "O", "proton_affinity_kcal_per_mol": 212.6}
{"ion_formed": "C=CC(CC(C)=[OH+])OCC=CBr", "atom": "O", "proton_affinity_kcal_per_mol": 211.7}

## C=CC(CC(C)=O)OCC=Cc1ccco1

{"ion_formed": "C=CC(CC(C)=O)[OH+]CC=Cc1ccco1", "atom": "O", "proton_affinity_kcal_per_mol": 215.5}
{"ion_formed": "C=CC(CC(C)=[OH+])OCC=Cc1ccco1", "atom": "O", "proton_affinity_kcal_per_mol": 215.5}

## C=CC(CC)OCC=CC(=O)O

{"ion_formed": "C=CC(CC)OCC=CC(O)=[OH+]", "atom": "O", "proton_affinity_kcal_per_mol": 213.1}
{"ion_formed": "C=CC(CC)[OH+]CC=CC(=O)O", "atom": "O", "proton_affinity_kcal_per_mol": 212.6}

## C=CC(CC)OCC=CC(=O)OC

{"ion_formed": "C=CC(CC)OCC=CC(=[OH+])OC", "atom": "O", "proton_affinity_kcal_per_mol": 217.0}